Computed deprotonation enthalpies (gas phase, 298.15 K, ±0.5 kcal/mol):

CSCNC(=O)OCS:

ion formed: atom | deprotonation enthalpy (kcal/mol)
CSCNC(=O)OC[S-]: S | 337.3
CSC[N-]C(=O)OCS: N | 348.1

CSCNC(=O)OC[N+](=O)[O-]:

CSC[N-]C(=O)OC[N+](=O)[O-]: N | 341.7
CSCNC(=O)O[CH-][N+](=O)[O-]: C | 349.8

CSCOC(=O)NCC(=O)O:

CSCOC(=O)NCC(=O)[O-]: O | 330.7
CSCOC(=O)[N-]CC(=O)O: N | 335.4
CSCOC(=O)N[CH-]C(=O)O: C | 356.5